# Calculated geometry (gas phase, Å, at the energy minimum)

## CC(=O)O[C@H]1CCC[C@@H]1C(C)C, C10H18O2

Rotational constants (GHz): 1.296, 0.644, 0.490

30
CC(=O)O[C@H]1CCC[C@@H]1C(C)C C10H18O2
C -2.333 1.427 -0.600
H -4.138 0.322 -0.344
C 1.190 -0.591 1.716
H 0.142 1.527 -0.360
C -0.254 0.762 0.304
H -0.097 -1.358 0.181
H 0.332 0.379 -2.314
H 3.194 -1.874 -1.559
H -1.282 1.666 2.003
H 1.446 -1.607 2.012
H -0.731 -0.649 2.689
C 1.617 -0.578 -0.834
H -3.496 0.302 -1.978
C 0.930 -0.524 -2.194
C -3.656 0.931 -1.105
H -4.283 1.776 -1.366
H 2.103 0.010 1.766
C -0.306 1.254 1.754
C 0.109 0.042 2.586
O -1.568 0.404 -0.181
H 3.047 -1.857 0.198
C 2.483 -1.828 -0.733
H 1.664 -0.549 -2.999
H 1.860 -2.724 -0.779
H 0.450 0.305 3.586
H 0.427 2.053 1.878
O -1.984 2.580 -0.577
H 2.267 0.300 -0.737
C 0.598 -0.520 0.302
H 0.267 -1.382 -2.316

## C1CC[C@]23CCS[C@H]2C[C@H]3C1, C10H16S

Rotational constants (GHz): 1.929, 0.758, 0.653

27
C1CC[C@]23CCS[C@H]2C[C@H]3C1 C10H16S
H -1.177 -0.448 -1.615
H 1.747 2.020 0.278
H -1.438 1.893 -2.775
H 1.454 -0.728 -1.752
C -0.560 1.527 -2.248
S 0.240 2.918 -1.386
C 0.018 -2.118 1.157
C 0.322 0.395 -0.254
C 0.021 0.290 1.246
H 0.133 1.106 -2.976
C 0.540 -2.053 -0.291
H 1.225 -2.887 -0.453
H -0.546 -3.044 1.282
H 0.874 -2.181 1.836
C -0.831 -0.907 1.590
C 1.240 -0.732 -0.680
H 0.991 0.136 1.732
C -0.214 1.815 1.284
C 0.700 1.876 0.017
H -1.065 -0.978 2.653
H -1.778 -0.882 1.046
H 2.194 -0.646 -0.155
H -1.778 0.865 -0.612
H -0.299 -2.218 -0.970
C -0.910 0.509 -1.167
H -1.230 2.119 1.045
H 0.126 2.351 2.168

## C1CC[C@]23CCS[C@@H]2C[C@@H]3C1, C10H16S

Rotational constants (GHz): 1.851, 0.767, 0.687

27
C1CC[C@]23CCS[C@@H]2C[C@@H]3C1 C10H16S
H 1.631 -0.007 0.877
H 1.290 0.521 -2.723
C 1.093 0.336 -1.670
H -1.056 0.558 -1.891
C 0.665 -1.094 -1.283
H -1.622 2.191 -0.262
H -1.758 -1.504 1.031
S 1.372 -2.604 -0.595
C -1.186 -1.634 0.111
H 0.533 1.293 2.691
C 0.027 1.121 1.740
H -0.101 3.236 1.289
H 1.904 0.734 -1.066
C -0.274 -2.900 0.233
H -1.038 1.003 1.963
C -0.316 0.743 -1.109
C 0.223 2.311 0.811
H -0.064 -3.141 1.272
H -0.743 -3.764 -0.230
C 0.571 -0.149 1.094
H -0.002 -1.416 -2.087
H 0.524 -0.982 1.796
H -1.885 -1.761 -0.716
C -0.554 2.105 -0.484
H 1.290 2.423 0.598
H -0.320 2.890 -1.207
C -0.207 -0.514 -0.184

## O=C(CO)OC(F)(F)F, C3H3F3O3

Rotational constants (GHz): 3.919, 0.931, 0.870

12
O=C(CO)OC(F)(F)F C3H3F3O3
O -0.158 -0.666 -0.714
C 0.037 0.258 0.282
H 2.100 0.454 -0.127
C 1.468 0.235 0.738
H 0.845 1.624 1.904
F -1.340 -1.711 -2.186
C -1.414 -0.774 -1.261
H 1.704 -0.778 1.070
F -2.311 -1.133 -0.361
O 1.677 1.158 1.765
F -1.800 0.355 -1.827
O -0.809 0.978 0.717